## Reaction enthalpies from bond strengths (calculated, gas phase, 298.15 K, bond dissociation enthalpies in kJ/mol, from a machine-learned potential, ±2 kJ/mol)

CCN1CCCC1 + N (ammonia) → CCN1CCC(N)C1 + [H][H] (hydrogen); broken C-H in CCN1CCCC1 408, N-H in N (ammonia) 449; formed C-N in CCN1CCC(N)C1 355, H-H in [H][H] (hydrogen) 435; ΔH 857 - 790 = 67 kJ/mol

CN(C)N1CCC(C(F)(F)F)C1 + O (water) → OC(F)(F)F + CN(C)N1CCCC1; broken C-C in CN(C)N1CCC(C(F)(F)F)C1 417, O-H in O (water) 496; formed C-O in OC(F)(F)F 480, C-H in CN(C)N1CCCC1 408; ΔH 913 - 888 = 25 kJ/mol